Conformers, computed (gas phase, atoms numbered as in the SMILES, hydrogens last, machine-learned potential, ±0.4 kJ/mol):

C#CC/C=C/OCC(=C)P(C)C

conformer	shape	relative energy (kJ/mol)
1	C2-C3-C4-C5 1°; C4-C5-O6-C7 -1°; C5-O6-C7-C8 -176°; O6-C7-C8-C9 -123°; C7-C8-P10-C11 -78°	0.00
2	C2-C3-C4-C5 -1°; C4-C5-O6-C7 0°; C5-O6-C7-C8 178°; O6-C7-C8-C9 128°; C7-C8-P10-C11 -175°	0.23
3	C2-C3-C4-C5 -119°; C4-C5-O6-C7 -2°; C5-O6-C7-C8 -175°; O6-C7-C8-C9 -122°; C7-C8-P10-C11 23°	0.97
4	C2-C3-C4-C5 -122°; C4-C5-O6-C7 3°; C5-O6-C7-C8 -79°; O6-C7-C8-C9 -11°; C7-C8-P10-C11 37°	2.16
5	C2-C3-C4-C5 121°; C4-C5-O6-C7 6°; C5-O6-C7-C8 -81°; O6-C7-C8-C9 -10°; C7-C8-P10-C11 37°	2.17

C#CC/C=C\OCC(=C)P(C)C

conformer	shape	relative energy (kJ/mol)
1	C2-C3-C4-C5 123°; C4-C5-O6-C7 -170°; C5-O6-C7-C8 71°; O6-C7-C8-C9 -122°; C7-C8-P10-C11 26°	0.00
2	C2-C3-C4-C5 -126°; C4-C5-O6-C7 -174°; C5-O6-C7-C8 72°; O6-C7-C8-C9 -122°; C7-C8-P10-C11 27°	1.72
3	C2-C3-C4-C5 -122°; C4-C5-O6-C7 -151°; C5-O6-C7-C8 72°; O6-C7-C8-C9 -137°; C7-C8-P10-C11 55°	2.28
4	C2-C3-C4-C5 -125°; C4-C5-O6-C7 172°; C5-O6-C7-C8 -174°; O6-C7-C8-C9 -123°; C7-C8-P10-C11 -80°	4.92
5	C2-C3-C4-C5 -115°; C4-C5-O6-C7 159°; C5-O6-C7-C8 -173°; O6-C7-C8-C9 -123°; C7-C8-P10-C11 20°	5.00

C=C[C@H](S)OC/C=C/OC(C)=O

conformer	shape	relative energy (kJ/mol)
1	C1-C2-C3-S4 -120°; C2-C3-S4-H17 53°; C2-C3-O5-C6 -71°; C3-O5-C6-C7 -69°; O5-C6-C7-C8 116°	0.00
2	C1-C2-C3-S4 -120°; C2-C3-S4-H17 -177°; C2-C3-O5-C6 -75°; C3-O5-C6-C7 -178°; O5-C6-C7-C8 -121°	1.72
3	C1-C2-C3-S4 -117°; C2-C3-S4-H17 -177°; C2-C3-O5-C6 -73°; C3-O5-C6-C7 -179°; O5-C6-C7-C8 -1°	3.37
4	C1-C2-C3-S4 -118°; C2-C3-S4-H17 50°; C2-C3-O5-C6 -75°; C3-O5-C6-C7 -178°; O5-C6-C7-C8 -120°	4.11
5	C1-C2-C3-S4 -117°; C2-C3-S4-H17 51°; C2-C3-O5-C6 -74°; C3-O5-C6-C7 177°; O5-C6-C7-C8 119°	4.58